# Computed conformers of C#CC/C=C/C=O (gas phase, atoms numbered as in the SMILES, hydrogens last, from a machine-learned potential, ±0.1 kcal/mol)

conformer,shape,energy above the lowest (kcal/mol)
1,C2-C3-C4-C5 0°; C4-C5-C6-O7 -180°,0.00
2,C2-C3-C4-C5 -126°; C4-C5-C6-O7 179°,0.70
3,C2-C3-C4-C5 0°; C4-C5-C6-O7 0°,1.61
4,C2-C3-C4-C5 -124°; C4-C5-C6-O7 3°,2.81